Effects of one substituent, calculated (gas phase, 298.15 K, machine-learned potential, ±0.5 kcal/mol)

Bond dissociation enthalpy:

substituent: molecule, product, bond dissociation enthalpy (kcal/mol)
acetoxy: CC(=O)OCNc1cccc(C(C)(C)C)c1, CC(=O)OC[N]c1cccc(C(C)(C)C)c1 + [H], 92.0
fluoro: CC(C)(C)c1cccc(NCF)c1, CC(C)(C)c1cccc([N]CF)c1 + [H], 91.6
ethyl: CCCNc1cccc(C(C)(C)C)c1, CCC[N]c1cccc(C(C)(C)C)c1 + [H], 87.6
trifluoromethyl: CC(C)(C)c1cccc(NCC(F)(F)F)c1, CC(C)(C)c1cccc([N]CC(F)(F)F)c1 + [H], 87.1
mercapto: CC(C)(C)c1cccc(NCS)c1, CC(C)(C)c1cccc([N]CS)c1 + [H], 89.2
methyl: CCNc1cccc(C(C)(C)C)c1, CC[N]c1cccc(C(C)(C)C)c1 + [H], 87.9
acetyl: CC(=O)CNc1cccc(C(C)(C)C)c1, CC(=O)C[N]c1cccc(C(C)(C)C)c1 + [H], 89.9
H: CNc1cccc(C(C)(C)C)c1, C[N]c1cccc(C(C)(C)C)c1 + [H], 88.0

tert-butyl: CN(C)CNCC(C)(C)C, CN(C)C[N]CC(C)(C)C + [H], 93.5
isopropyl: CC(C)CNCN(C)C, CC(C)C[N]CN(C)C + [H], 93.4
ethynyl: C#CCNCN(C)C, C#CC[N]CN(C)C + [H], 97.5
methyl: CCNCN(C)C, CC[N]CN(C)C + [H], 94.4
carbamoyl: CN(C)CNCC(N)=O, CN(C)C[N]CC(N)=O + [H], 94.1
H: CNCN(C)C, C[N]CN(C)C + [H], 94.4
methylthio: CSCNCN(C)C, CSC[N]CN(C)C + [H], 96.2
methoxy: COCNCN(C)C, COC[N]CN(C)C + [H], 97.0

Proton affinity:

substituent: molecule, product, proton affinity (kcal/mol)
methylthio: CSc1cncc(F)c1, CSc1c[nH+]cc(F)c1, 219.2
fluoro: Fc1cncc(F)c1, Fc1c[nH+]cc(F)c1, 209.3
dimethylamino: CN(C)c1cncc(F)c1, CN(C)c1c[nH+]cc(F)c1, 227.3
carboxy: O=C(O)c1cncc(F)c1, O=C(O)c1c[nH+]cc(F)c1, 211.8
carbamoyl: NC(=O)c1cncc(F)c1, NC(=O)c1c[nH+]cc(F)c1, 213.6
cyano: N#Cc1cncc(F)c1, N#Cc1c[nH+]cc(F)c1, 202.9
methoxycarbonyl: COC(=O)c1cncc(F)c1, COC(=O)c1c[nH+]cc(F)c1, 214.7
vinyl: C=Cc1cncc(F)c1, C=Cc1c[nH+]cc(F)c1, 218.2